Calculated vibrations (isolated molecules, harmonic):

O=C(/C=C/C(F)(F)F)OCO, C5H5F3O3:

Frequencies (harmonic, cm-1): 33, 60, 96, 110, 158, 177, 240, 286, 334, 400, 454, 525, 553, 569, 592, 666, 744, 768, 870, 898, 936, 1001, 1004, 1077, 1141, 1168, 1192, 1233, 1303, 1311, 1338, 1354, 1422, 1462, 1522, 1734, 1770, 3079, 3184, 3208, 3226, 3802
Zero-point energy: 67.2 kcal/mol
Entropy at 298.15 K (vibrations below 60 cm^-1 counted as 60): 431.0 J/(mol K)
Rotational constants (GHz): 3.244, 0.404, 0.392

CS[C@H]1CCCC[C@H]1SC, C8H16S2:

Frequencies (harmonic, cm-1): 70, 92, 118, 140, 160, 182, 190, 209, 240, 283, 312, 355, 376, 475, 511, 549, 714, 738, 745, 772, 836, 853, 900, 913, 929, 973, 976, 982, 986, 1031, 1046, 1072, 1101, 1106, 1151, 1212, 1226, 1244, 1300, 1301, 1319, 1334, 1349, 1358, 1369, 1384, 1388, 1392, 1472, 1476, 1484, 1490, 1493, 1495, 1502, 1508, 2995, 3016, 3018, 3031, 3036, 3040, 3040, 3056, 3079, 3083, 3092, 3093, 3119, 3131, 3140, 3147
Zero-point energy: 143.4 kcal/mol
Entropy at 298.15 K (vibrations below 60 cm^-1 counted as 60): 446.4 J/(mol K)
Rotational constants (GHz): 1.211, 0.859, 0.616

OC[C@@H](CF)c1ccccc1, C9H11FO:

Frequencies (harmonic, cm-1): 35, 77, 102, 128, 197, 222, 268, 326, 343, 411, 430, 498, 556, 615, 628, 714, 772, 789, 863, 903, 932, 987, 992, 1009, 1020, 1051, 1057, 1087, 1096, 1122, 1143, 1175, 1202, 1204, 1227, 1265, 1310, 1337, 1353, 1371, 1391, 1426, 1430, 1489, 1517, 1519, 1533, 1631, 1653, 3002, 3053, 3063, 3114, 3126, 3174, 3178, 3189, 3198, 3210, 3820
Zero-point energy: 115.1 kcal/mol
Entropy at 298.15 K (vibrations below 60 cm^-1 counted as 60): 420.8 J/(mol K)
Rotational constants (GHz): 1.831, 0.681, 0.611

c1cc2cc(CN3CSC[C@@H]4CCNC[C@@H]43)ncc2cn1, C16H20N4S:

Frequencies (harmonic, cm-1): 24, 30, 46, 94, 109, 143, 166, 181, 201, 224, 253, 277, 302, 327, 367, 374, 384, 395, 419, 455, 468, 480, 520, 528, 531, 546, 604, 636, 668, 683, 710, 750, 773, 794, 801, 808, 813, 825, 862, 879, 905, 911, 929, 937, 941, 967, 969, 972, 983, 998, 1014, 1024, 1049, 1051, 1086, 1094, 1143, 1146, 1154, 1165, 1168, 1178, 1196, 1209, 1233, 1249, 1263, 1268, 1283, 1289, 1300, 1309, 1328, 1335, 1344, 1351, 1365, 1370, 1380, 1392, 1400, 1407, 1413, 1437, 1440, 1472, 1479, 1482, 1484, 1488, 1492, 1510, 1519, 1521, 1609, 1627, 1672, 2948, 2958, 3004, 3028, 3038, 3050, 3051, 3066, 3068, 3081, 3087, 3092, 3102, 3124, 3147, 3150, 3182, 3196, 3200, 3538
Zero-point energy: 217.7 kcal/mol
Entropy at 298.15 K (vibrations below 60 cm^-1 counted as 60): 549.2 J/(mol K)
Rotational constants (GHz): 0.714, 0.129, 0.122

N#C[C@@](N)(S)CCCl, C4H7ClN2S:

Frequencies (harmonic, cm-1): 62, 100, 128, 157, 196, 234, 251, 311, 353, 386, 410, 492, 600, 646, 770, 791, 835, 881, 932, 1025, 1081, 1110, 1145, 1217, 1283, 1301, 1328, 1382, 1486, 1507, 1649, 2273, 2697, 3047, 3097, 3112, 3166, 3491, 3587
Zero-point energy: 69.4 kcal/mol
Entropy at 298.15 K (vibrations below 60 cm^-1 counted as 60): 407.7 J/(mol K)
Rotational constants (GHz): 2.043, 0.776, 0.704